## Isomers (calculated, isolated molecules, 298.15 K, ±1.4 kJ/mol)

### C10H9N3O

isomer	enthalpy above the lowest of these (kJ/mol)
N#C[C@H]1C(=O)N[C@H]1c1ccc(N)cc1	1.2
N#C[C@H]1C(=O)N[C@@H]1c1ccc(N)cc1	0.0

### C4H9NOS

isomer	enthalpy above the lowest of these (kJ/mol)
C[C@]1(NO)CCS1	167.0
CO[C@H]1CCNS1	73.9
SCN1CCOC1	70.5
CO[C@H]1CCSN1	63.9
C[C@]1(N)COSC1	56.8
OC[C@H]1CNSC1	49.8
CO[C@H]1CSCN1	42.8
C[C@H]1CSO[C@@H]1N	34.4
O[C@H]1CCNCS1	15.1
O[C@H]1CNCSC1	2.2
O[C@H]1NCCCS1	0.0

### C4H8BNO3

isomer	enthalpy above the lowest of these (kJ/mol)
CC(=O)NCBC(=O)O	177.6
C=CC/C(=N\O)B(O)O	93.6
C=C[C@H](OC=N)B(O)O	4.0
CC(=O)[C@H]1N[C@H]1B(O)O	0.0